## Dissociation curves (calculated, isolated molecules, molecules kept rigid in the shapes that they have in contact, zero with the same shapes far apart, ±0.4 kJ/mol)

### CSC (dimethyl sulfide) and CP (methylphosphine), S···P

distance (Å): interaction energy (kJ/mol)
3.29: -7
3.49: -11
3.69: -12
3.89: -11
4.09: -10
4.39: -8
4.69: -6
5.19: -4
5.69: -2
6.69: -1
7.69: 0
9.69: 0

### C=CCCCC and CC(=O)O (acetic acid), C···C

3.07: -7
3.27: -13
3.47: -14
3.67: -13
3.87: -12
4.17: -9
4.47: -7
4.97: -4
5.47: -2
6.47: -1
7.47: 0
9.47: 0

### c1ccncc1 (pyridine) and FF (fluorine), N···F

2.12: 0
2.32: -8
2.52: -9
2.72: -9
2.92: -7
3.22: -5
3.52: -4
4.02: -2
4.52: -1
5.52: 0
6.52: 0
8.52: 0